**Bond dissociation enthalpies (calculated, isolated molecules, 298.15 K, from a machine-learned potential, ±1.9 kJ/mol)**

CC(C)(C)CPBr

bond	radicals formed	bond dissociation enthalpy (kJ/mol)
Br-P	CC(C)(C)C[PH] + bromine atom, [Br]	284.3
C-P	[CH2]C(C)(C)C + [PH]Br	292.3
P-H	CC(C)(C)C[P]Br + hydrogen atom, [H]	319.2
C-C	tert-butyl radical, C[C](C)C + [CH2]PBr	344.6
C-C	methyl radical, [CH3] + C[C](C)CPBr	353.1
C-H	CC(C)(C)[CH]PBr + hydrogen atom, [H]	395.2
C-H	[CH2]C(C)(C)CPBr + hydrogen atom, [H]	426.3

CC(C)(C)CPCO

bond	radicals formed	bond dissociation enthalpy (kJ/mol)
C-P	CC(C)(C)C[PH] + [CH2]O	278.5
C-P	[CH2]C(C)(C)C + OC[PH]	304.7
C-C	tert-butyl radical, C[C](C)C + [CH2]PCO	337.5
P-H	CC(C)(C)C[P]CO + hydrogen atom, [H]	339.6
C-C	methyl radical, [CH3] + C[C](C)CPCO	355.9
C-O	[CH2]PCC(C)(C)C + hydroxyl radical, [OH]	364.8
C-H	CC(C)(C)CP[CH]O + hydrogen atom, [H]	381.4
C-H	CC(C)(C)[CH]PCO + hydrogen atom, [H]	403.5
O-H	CC(C)(C)CPC[O] + hydrogen atom, [H]	406.8
C-H	[CH2]C(C)(C)CPCO + hydrogen atom, [H]	428.2

CC(C)(C)PCc1ccc(F)cc1

bond	radicals formed	bond dissociation enthalpy (kJ/mol)
C-P	CC(C)(C)[PH] + [CH2]c1ccc(F)cc1	253.3
C-P	tert-butyl radical, C[C](C)C + Fc1ccc(C[PH])cc1	284.3
P-H	CC(C)(C)[P]Cc1ccc(F)cc1 + hydrogen atom, [H]	341.6
C-C	methyl radical, [CH3] + C[C](C)PCc1ccc(F)cc1	343.7
C-H	CC(C)(C)P[CH]c1ccc(F)cc1 + hydrogen atom, [H]	359.6
C-C	[CH2]PC(C)(C)C + Fc1cc[c]cc1	413.2
C-H	[CH2]C(C)(C)PCc1ccc(F)cc1 + hydrogen atom, [H]	416.2
C-H	CC(C)(C)PCc1[c]cc(F)cc1 + hydrogen atom, [H]	471.7
C-H	CC(C)(C)PCc1c[c]c(F)cc1 + hydrogen atom, [H]	481.4
C-F	CC(C)(C)PCc1cc[c]cc1 + fluorine atom, [F]	529.5

CC(C)CP

bond	radicals formed	bond dissociation enthalpy (kJ/mol)
C-P	[CH2]C(C)C + [PH2]	294.3
P-H	CC(C)C[PH] + hydrogen atom, [H]	339.1
C-C	isopropyl radical, C[CH]C + [CH2]P	348.0
C-C	methyl radical, [CH3] + C[CH]CP	360.0
C-H	C[C](C)CP + hydrogen atom, [H]	394.5
C-H	CC(C)[CH]P + hydrogen atom, [H]	402.0
C-H	[CH2]C(C)CP + hydrogen atom, [H]	426.2